Relaxed molecules, computed positions (Å). Atoms in the order of the SMILES, hydrogens last

28
C9H15NO2S
C -1.430 2.319 0.949
N -0.822 1.850 -0.286
C -0.296 2.972 -1.058
C 0.143 0.802 -0.049
O 1.374 1.239 0.516
C 0.496 0.095 -1.351
O -0.684 -0.200 -2.069
C 1.258 -1.205 -1.116
C 0.609 -2.134 -0.141
C 1.112 -2.544 1.065
C 0.242 -3.419 1.772
C -0.911 -3.661 1.084
S -0.949 -2.821 -0.409
H -0.718 2.855 1.593
H -2.246 3.000 0.717
H -1.834 1.472 1.500
H -1.100 3.682 -1.229
H 0.063 2.628 -2.025
H 0.523 3.483 -0.542
H -0.339 0.082 0.618
H 1.269 1.305 1.467
H 1.145 0.756 -1.937
H -1.338 0.449 -1.771
H 2.253 -0.964 -0.744
H 1.374 -1.687 -2.089
H 2.081 -2.227 1.424
H 0.464 -3.848 2.737
H -1.743 -4.279 1.379

SMILES: CN(C)[C@H](O)[C@H](O)Cc1cccs1

---

18
C7H8N2O
C 2.107 3.391 3.224
C 1.675 2.340 2.817
C 1.175 1.090 2.365
C 0.652 0.903 1.138
C 0.155 -0.378 0.701
N -0.325 -0.504 -0.484
N -0.773 -1.733 -0.827
C -1.302 -2.001 -2.071
C -1.352 -0.851 -3.033
O -1.691 -3.123 -2.319
H 2.484 4.320 3.574
H 1.229 0.259 3.058
H 0.591 1.720 0.431
H 0.199 -1.221 1.394
H -0.735 -2.506 -0.174
H -0.352 -0.457 -3.205
H -1.783 -1.209 -3.961
H -1.951 -0.041 -2.624

SMILES: C#C/C=C/C=N/NC(C)=O

---

27
C11H11FO3S
C 3.434 -2.383 -1.038
S 2.599 -1.026 -1.861
O 2.186 -0.080 -0.790
C 1.083 -1.945 -2.305
C 0.283 -2.058 -1.033
O 0.297 -3.035 -0.320
C -0.536 -0.819 -0.667
O -1.056 -0.189 -1.557
C -0.653 -0.517 0.806
C -1.190 0.856 1.073
C -2.524 1.057 1.416
C -3.020 2.337 1.642
C -2.155 3.406 1.515
F -2.623 4.647 1.737
C -0.825 3.246 1.170
C -0.348 1.961 0.947
H 2.789 -2.804 -0.270
H 3.706 -3.134 -1.778
H 4.330 -1.955 -0.594
H 1.352 -2.920 -2.701
H 0.557 -1.338 -3.036
H 0.340 -0.649 1.237
H -1.285 -1.294 1.246
H -3.187 0.207 1.509
H -4.052 2.508 1.911
H -0.186 4.112 1.081
H 0.685 1.811 0.663

SMILES: C[S@](=O)CC(=O)C(=O)Cc1ccc(F)cc1

---

23
C6H15PSi
C 1.293 -2.313 -0.103
C 1.000 -1.477 0.898
C -0.041 -1.810 1.926
C 1.670 -0.140 1.036
Si 0.584 1.294 0.478
P -0.114 1.001 -1.627
C -0.977 2.628 -1.819
C -1.583 -0.081 -1.316
H 0.782 -3.261 -0.206
H 2.046 -2.067 -0.839
H -0.837 -1.062 1.936
H -0.485 -2.784 1.736
H 0.397 -1.816 2.925
H 1.962 0.038 2.075
H 2.577 -0.107 0.430
H -0.580 1.455 1.386
H 1.375 2.545 0.527
H -1.670 2.839 -1.005
H -0.239 3.427 -1.874
H -1.532 2.619 -2.757
H -2.228 0.307 -0.527
H -2.159 -0.155 -2.237
H -1.243 -1.079 -1.044

SMILES: C=C(C)C[SiH2]P(C)C

---

23
C7H12O3S
C 2.410 -1.581 -0.746
S 1.199 -0.303 -1.069
O 1.913 0.988 -0.816
C 0.161 -0.644 0.360
C -0.792 -1.817 0.024
C -1.857 -0.781 -0.396
C -1.089 0.276 0.426
C -1.064 1.725 -0.043
C -0.430 2.619 1.007
O -1.090 3.233 1.804
O 0.904 2.647 1.043
H 3.146 -1.531 -1.543
H 2.877 -1.368 0.214
H 1.924 -2.555 -0.743
H 0.805 -0.698 1.238
H -1.069 -2.355 0.928
H -0.462 -2.533 -0.728
H -1.799 -0.568 -1.463
H -2.890 -0.970 -0.120
H -1.446 0.246 1.458
H -0.550 1.818 -1.001
H -2.091 2.063 -0.166
H 1.291 2.091 0.334

SMILES: C[S@](=O)[C@@H]1CC[C@@H]1CC(=O)O

---

32
C10H20O2
C 3.671 1.254 -0.532
O 2.263 1.238 -0.424
C 1.679 0.443 -1.436
C 0.179 0.430 -1.229
C -0.245 0.013 0.185
C 0.490 -1.267 0.609
C 1.845 -1.002 1.207
O 2.853 -1.600 0.911
C -1.784 -0.101 0.347
C -2.342 -1.330 -0.370
C -2.467 1.150 -0.210
C -2.134 -0.189 1.834
H 4.049 1.898 0.257
H 4.080 0.249 -0.408
H 3.980 1.653 -1.503
H 2.099 -0.569 -1.396
H 1.920 0.858 -2.422
H -0.254 -0.250 -1.968
H -0.202 1.427 -1.444
H 0.072 0.815 0.860
H -0.071 -1.772 1.401
H 0.598 -1.975 -0.213
H 1.863 -0.227 1.993
H -2.131 -1.303 -1.440
H -1.930 -2.255 0.034
H -3.426 -1.371 -0.249
H -2.031 2.056 0.215
H -2.389 1.209 -1.294
H -3.528 1.136 0.044
H -1.757 0.683 2.372
H -3.217 -0.220 1.962
H -1.727 -1.081 2.307

SMILES: COCC[C@H](CC=O)C(C)(C)C